**Enthalpies of isomers (computed, isolated molecules, 298.15 K)**

C5H5BN2O2 (±0.02 eV)

isomer,enthalpy above the lowest of these (eV)
C#Cc1cc(B(O)O)[nH]n1,1.713
N#Cc1cc(B(O)O)c[nH]1,0.000

C12H11N5O4 (±0.04 eV)

isomer,enthalpy above the lowest of these (eV)
CCc1nc(CO)ncc1C(=O)c1cc([N+](=O)[O-])ncn1,3.080
NC(=O)c1ccnc(C(=O)[C@@H](c2nnon2)[C@@H]2CCO2)c1,3.070
COC(=O)Cn1cc(/N=C/c2cc(C(=O)O)cnn2)cn1,1.454
COC(=O)c1ccnnc1NCc1nccc(C(=O)O)n1,0.005
COc1cncc(C(=O)OCNC(=O)c2ncccn2)n1,0.000

C19H28N2O (±0.014 eV)

isomer,enthalpy above the lowest of these (eV)
CCOc1ccccc1[C@@H](C#N)N[C@H](C)C1CCCCCC1,0.025
CCOc1ccccc1[C@@H](C#N)N[C@@H](C)C1CCCCCC1,0.000

C6H10O (±0.014 eV)

isomer,enthalpy above the lowest of these (eV)
C=CC[C@@H]1CCO1,0.122
C=C(C)[C@@H]1CCO1,0.000